**Acidities (computed, gas phase, 298.15 K, ±0.4 kcal/mol)**

**CCNC(=S)NBr**

ion formed: atom, deprotonation enthalpy (kcal/mol)
CCNC(=S)[N-]Br: N, 333.2
CC[N-]C(=S)NBr: N, 338.3

**NC1CCC(F)C1**

[NH-]C1CCC(F)C1: N, 390.6